**Electron affinities of radicals (computed, gas phase, 298.15 K, ±1.9 kJ/mol)**

| radical | anion | electron affinity (kJ/mol) |
| --- | --- | --- |
| [O]C(=O)OC[N+](=O)[O-] | O=C([O-])OC[N+](=O)[O-] | 434.5 |
| [O]C(=O)OC[SiH3] | O=C([O-])OC[SiH3] | 367.2 |
| [O]C(=O)OCc1ccc(C(F)(F)F)cc1 | O=C([O-])OCc1ccc(C(F)(F)F)cc1 | 390.9 |